Computed positions (Å), relaxed positions (Å), forces (kcal/mol/Å, ±0.2) and work on the way back, half of force times distance (kcal/mol), a distorted molecule. Atoms in the order of the SMILES, hydrogens last

# CCCSCc1cccs1

22
positions, relaxed positions, forces, work
C -3.018 0.273 -1.266 -3.039 0.354 -1.226 -39.0 210.2 39.1 9.7
C -1.804 0.801 -0.499 -1.759 0.800 -0.537 55.0 -12.5 -36.1 1.9
C -1.433 -0.088 0.726 -1.424 -0.021 0.701 17.2 67.3 -14.5 2.5
S -1.025 -1.734 0.414 -1.056 -1.764 0.387 -15.6 -47.3 0.7 0.9
C 0.477 -1.617 -0.543 0.515 -1.600 -0.509 31.5 -17.7 58.0 1.4
C 1.520 -0.823 0.214 1.540 -0.789 0.207 15.2 23.8 -38.2 0.7
C 2.167 0.304 -0.311 2.149 0.353 -0.237 16.5 -44.8 153.5 4.4
C 3.014 0.914 0.742 3.070 0.896 0.703 4.2 -12.6 -48.5 1.2
C 3.114 0.123 1.843 3.133 0.156 1.847 23.0 26.1 31.9 0.7
S 2.063 -1.219 1.792 2.077 -1.193 1.792 -3.3 -4.3 1.1 -0.1
H -3.235 0.953 -2.195 -3.254 0.973 -2.095 9.7 -33.5 37.3 1.4
H -3.849 0.455 -0.544 -3.887 0.427 -0.543 0.8 -11.6 -19.3 0.1
H -2.936 -0.648 -1.483 -2.964 -0.682 -1.552 13.1 -152.3 -39.6 3.8
H -0.932 0.731 -1.272 -0.922 0.762 -1.236 -24.3 8.9 33.9 0.6
H -1.832 1.869 -0.158 -1.848 1.844 -0.228 -8.3 -22.0 -10.4 0.7
H -0.599 0.421 1.255 -0.578 0.408 1.240 -8.7 -7.7 -4.0 0.0
H -2.276 -0.040 1.376 -2.273 -0.043 1.385 -14.9 -10.0 16.8 0.1
H 0.299 -1.139 -1.445 0.345 -1.161 -1.493 -4.6 13.3 -42.9 0.8
H 0.830 -2.662 -0.651 0.847 -2.627 -0.661 -9.6 12.8 -6.4 0.2
H 1.967 0.712 -1.185 1.944 0.783 -1.206 -20.0 39.9 -90.9 2.6
H 3.654 1.791 0.557 3.648 1.791 0.538 -11.8 -10.7 5.8 0.0
H 3.771 0.375 2.732 3.736 0.334 2.721 -26.0 -15.3 -27.4 0.9

Sum of the work: 34.6 kcal/mol. Energy above the relaxed shape: 33.1 kcal/mol